Distorted molecules, computed positions (Å) and forces (eV/Å, ±0.009). Atoms in the order of the SMILES, hydrogens last

**CC(=O)N/C=C/C=C/C=O**

Energy above the relaxed shape: 7.234 eV

atom x y z Fx Fy Fz
C1 -1.500 3.003 1.962 5.897 4.045 8.773
C2 -0.489 1.912 1.856 3.168 1.829 2.189
O3 0.475 1.847 2.760 -4.242 -0.831 -4.550
N4 -0.595 1.249 0.623 0.195 2.461 4.533
C5 0.150 0.193 0.409 -0.050 -2.731 -4.069
C6 -0.106 -0.578 -0.735 0.080 3.729 0.609
C7 0.868 -1.538 -1.069 -1.617 -0.750 4.110
C8 0.530 -2.390 -2.004 3.990 -1.908 -4.384
C9 1.716 -3.280 -2.299 -14.964 2.550 -15.775
O10 1.552 -4.034 -3.341 1.550 2.276 2.158
H11 -1.711 3.093 3.371 0.049 -0.491 -4.469
H12 -2.276 3.154 1.403 -4.658 0.015 -3.139
H13 -0.935 4.238 1.983 -1.188 -3.911 -0.371
H14 -1.384 1.495 0.106 -1.138 0.050 -1.043
H15 0.980 0.110 1.080 0.232 -0.546 0.214
H16 -0.863 -0.198 -1.612 1.708 -1.070 2.579
H17 1.473 -1.978 -0.163 -0.437 1.322 -2.053
H18 -0.061 -2.255 -2.955 0.100 0.083 1.611
H19 2.195 -3.623 -1.700 11.326 -6.120 13.078

**NCC/C(=N\O)c1ccc(C(F)(F)F)cc1**

Energy above the relaxed shape: 4.142 eV

atom x y z Fx Fy Fz
N1 2.868 -0.079 -0.867 5.253 -0.036 -4.373
C2 2.812 1.456 -0.956 1.691 -4.117 1.242
C3 1.393 1.758 -1.025 -1.457 1.685 -1.105
C4 0.631 1.475 0.196 -0.225 -0.431 0.414
N5 0.687 2.086 1.316 1.248 1.230 -0.638
O6 1.645 3.170 1.166 -1.226 -0.393 1.677
C7 -0.262 0.381 0.190 -5.874 -3.203 2.674
C8 -0.233 -0.722 -0.662 2.284 3.704 0.748
C9 -1.080 -1.727 -0.597 -6.822 -5.121 -1.064
C10 -2.291 -1.787 0.242 6.675 5.992 1.007
C11 -3.164 -2.828 0.352 -3.493 -3.943 -3.522
F12 -4.448 -2.374 0.345 0.545 -0.658 -0.113
F13 -3.047 -3.741 -0.843 -0.448 1.842 2.889
F14 -3.016 -3.547 1.416 0.045 -1.148 0.811
C15 -2.394 -0.735 1.324 5.358 -1.824 -7.486
C16 -1.512 0.287 1.208 3.444 2.912 -0.436
H17 2.613 -0.456 -0.030 -0.804 -0.765 2.984
H18 3.990 -0.479 -1.028 -4.202 1.685 0.699
H19 3.345 1.665 -1.885 0.024 0.537 0.513
H20 3.244 1.777 0.008 0.093 0.865 -1.028
H21 1.377 2.820 -1.151 -0.432 1.002 -0.097
H22 0.840 1.353 -1.890 0.689 -0.103 0.335
H23 1.463 3.518 2.056 0.704 0.449 -0.576
H24 0.530 -0.710 -1.381 0.943 -0.362 -0.967
H25 -1.189 -2.512 -1.462 0.922 1.450 1.841
H26 -3.146 -0.817 1.903 -4.979 0.026 4.328
H27 -1.584 1.194 1.880 0.044 -1.273 -0.757

**COc1ccc([C@@H](Br)CCCO)cc1**

Energy above the relaxed shape: 2.090 eV

atom x y z Fx Fy Fz
C1 -1.351 -4.247 1.178 1.571 -4.795 -3.248
O2 -1.573 -3.441 0.042 -3.360 -3.474 0.774
C3 -0.870 -2.403 -0.121 2.547 2.470 -1.957
C4 0.194 -2.090 0.628 2.609 1.178 3.902
C5 0.945 -0.909 0.459 0.071 1.108 -0.961
C6 0.697 -0.087 -0.640 -1.896 -0.279 -1.563
C7 1.453 1.142 -1.024 0.547 1.712 5.523
Br8 2.619 0.780 -2.382 1.406 -0.251 -2.330
C9 0.632 2.494 -1.206 -1.036 -3.131 -1.484
C10 -0.451 2.796 -0.118 4.432 0.437 -1.653
C11 0.199 3.214 1.146 0.591 -0.039 0.897
O12 0.885 2.163 1.799 -1.160 -2.295 0.683
C13 -0.373 -0.456 -1.546 1.456 -0.673 1.363
C14 -1.028 -1.652 -1.284 -2.041 1.325 -1.197
H15 -1.416 -3.783 2.088 -0.616 1.359 2.108
H16 -0.256 -4.702 1.100 -2.036 0.894 0.224
H17 -2.055 -5.192 1.043 1.268 2.291 0.554
H18 0.442 -2.595 1.585 -0.383 -0.007 -0.921
H19 1.706 -0.547 1.171 -0.387 -0.692 -0.327
H20 2.176 1.296 -0.104 -1.385 0.045 -1.695
H21 0.119 2.293 -2.206 0.366 0.676 1.077
H22 1.339 3.273 -1.370 0.440 0.768 0.086
H23 -0.981 3.554 -0.573 -1.589 1.817 -0.467
H24 -1.020 1.960 -0.013 -1.836 -2.275 0.520
H25 -0.559 3.578 1.806 -0.376 0.720 0.574
H26 1.027 3.925 1.040 -0.689 0.350 -0.375
H27 0.237 1.414 1.988 1.308 1.542 -0.439
H28 -0.559 0.172 -2.429 -0.089 -0.593 0.464
H29 -1.899 -1.897 -1.890 0.267 -0.190 -0.131

**CC(=O)NCOC(=S)CCl**

Energy above the relaxed shape: 2.587 eV

atom x y z Fx Fy Fz
C1 -0.337 1.716 2.605 -2.777 0.638 3.679
C2 -0.793 0.519 1.953 0.399 -5.928 -3.258
O3 -1.877 -0.091 1.928 1.708 2.517 0.701
N4 0.284 -0.159 1.168 -1.213 1.973 1.557
C5 0.014 -1.250 0.339 -0.043 -3.768 2.226
O6 -0.295 -0.970 -0.978 -3.007 -0.033 -0.751
C7 0.603 -0.568 -1.733 3.763 4.364 -4.307
S8 2.213 -0.118 -1.401 -1.568 -0.928 0.030
C9 0.104 -0.139 -3.258 -1.978 -5.870 6.533
Cl10 -0.028 -1.690 -3.998 -0.446 -1.662 -1.249
H11 -0.742 1.583 3.728 0.998 0.377 -2.228
H12 -1.085 2.459 2.212 1.626 0.220 0.275
H13 0.746 1.832 2.674 -0.495 0.565 -0.608
H14 1.230 0.225 1.184 -0.624 -0.268 -0.258
H15 0.950 -1.907 0.229 -1.353 0.728 0.779
H16 -0.956 -1.861 0.652 2.389 1.436 -0.046
H17 -0.824 0.260 -3.208 -2.581 1.644 0.054
H18 0.806 0.294 -3.714 5.203 3.998 -3.130

**C[Si](C)(C)/C=C/C=C/C=C\Br**

Energy above the relaxed shape: 9.671 eV

atom x y z Fx Fy Fz
C1 1.960 -1.763 -0.841 -2.099 -17.811 -9.897
Si2 2.121 -0.314 -0.537 3.269 18.585 6.100
C3 3.007 0.836 -1.745 -3.445 4.090 0.515
C4 3.283 -0.308 1.185 3.669 4.626 -10.825
C5 0.490 0.910 -0.027 1.095 -9.642 -1.571
C6 -0.512 -0.041 0.316 -2.741 2.398 -3.265
C7 -1.810 0.677 0.601 -0.594 -4.412 0.659
C8 -3.043 0.067 0.644 -0.193 5.391 0.966
C9 -4.320 0.805 0.993 0.209 -4.719 -1.357
C10 -5.558 0.232 0.996 7.826 -1.401 -2.436
Br11 -6.022 -1.466 0.561 0.155 -2.032 -0.829
H12 1.182 -1.841 -2.047 1.587 0.234 3.439
H13 2.851 -2.469 -1.455 -2.273 2.221 2.444
H14 1.431 -2.331 -0.101 -0.148 -0.670 0.071
H15 2.146 1.033 -2.508 1.705 -0.677 0.511
H16 3.944 0.647 -2.177 1.091 -0.377 -0.754
H17 3.007 2.082 -1.352 0.285 -3.745 -0.544
H18 2.974 -0.759 1.924 -2.899 -4.521 7.497
H19 4.321 -0.603 0.768 -1.561 -0.200 0.934
H20 3.429 0.754 1.270 -0.188 0.560 0.818
H21 0.699 1.744 0.476 0.118 3.543 1.748
H22 -0.815 -1.086 -0.274 1.747 2.422 1.672
H23 -1.685 1.656 0.838 0.112 2.813 0.949
H24 -3.169 -0.795 0.170 -0.386 -4.010 -1.328
H25 -4.230 1.731 1.371 0.211 3.200 1.188
H26 -6.347 0.545 1.373 -6.554 4.133 3.294

**COC[C@@H](O)/C=C/C(=O)Br**

Energy above the relaxed shape: 3.780 eV

atom x y z Fx Fy Fz
C1 -1.717 1.743 -2.422 -4.483 2.107 7.999
O2 -1.422 1.433 -0.907 -0.553 0.216 -2.854
C3 -0.213 0.627 -0.772 -1.284 5.778 0.649
C4 -0.143 0.555 0.710 -1.171 -9.514 -0.721
O5 -1.333 -0.322 1.171 4.078 0.125 0.878
C6 1.078 -0.397 0.955 1.349 3.954 0.110
C7 1.172 -1.657 1.433 -4.476 2.478 -1.071
C8 2.459 -2.141 1.632 -10.779 -6.195 3.253
O9 3.470 -1.861 1.434 12.765 3.923 -2.543
Br10 2.128 -4.059 2.585 0.194 0.362 -0.124
H11 -1.789 0.905 -2.875 -0.740 -5.909 -2.997
H12 -0.923 2.202 -2.745 3.761 3.482 -1.864
H13 -2.754 2.213 -2.323 1.955 -0.091 -0.624
H14 -0.363 -0.188 -1.392 0.498 -2.212 -0.457
H15 0.588 1.338 -1.072 0.154 -0.957 -0.367
H16 -0.192 1.364 1.296 0.383 3.360 1.466
H17 -2.084 0.003 0.768 -2.361 1.332 -1.454
H18 1.982 0.340 0.713 -1.169 -2.325 0.642
H19 0.164 -2.136 1.618 1.881 0.087 0.078

**[N-]=[N+]=N[C@@H]1CCC[C@@H]1[N+](=O)[O-]**

Energy above the relaxed shape: 2.147 eV

atom x y z Fx Fy Fz
N1 -3.210 -2.234 0.492 2.185 4.103 0.209
N2 -2.637 -1.210 0.531 -1.079 -0.990 -0.291
N3 -2.090 0.005 0.546 -0.495 -4.031 0.055
C4 -0.607 -0.216 0.685 -0.667 1.755 0.496
C5 -0.006 1.172 0.866 -0.586 -0.386 5.293
C6 1.411 1.021 0.577 4.563 0.940 -1.694
C7 1.573 -0.238 -0.421 -2.606 -1.794 10.698
C8 0.145 -0.679 -0.531 0.129 -2.267 -0.732
N9 -0.449 -0.150 -1.732 -1.398 1.873 -3.444
O10 -0.002 1.000 -2.103 -1.531 -2.925 0.628
O11 -1.352 -0.821 -2.342 2.415 1.875 1.694
H12 -0.353 -0.896 1.523 -0.191 0.425 -0.364
H13 -0.385 1.898 0.246 -1.521 1.246 -1.462
H14 -0.195 1.530 1.995 0.349 -0.646 -2.483
H15 2.121 0.999 1.437 -0.860 -0.697 -0.333
H16 1.857 1.910 0.042 -0.879 -0.661 0.313
H17 2.189 -1.048 0.239 -1.637 1.481 -1.516
H18 2.095 -0.141 -1.191 3.853 1.281 -6.794
H19 0.043 -1.744 -0.617 -0.046 -0.582 -0.274

**CS(=O)(=O)[C@@H](C=O)/C=C/c1ccc(C#N)cc1**

Energy above the relaxed shape: 10.726 eV

atom x y z Fx Fy Fz
C1 1.528 -2.189 2.139 -0.601 4.276 4.601
S2 2.332 -2.313 0.611 -5.498 1.830 1.709
O3 2.865 -3.557 0.630 3.385 -6.791 -0.850
O4 3.100 -1.181 0.566 3.038 3.920 -1.153
C5 1.028 -2.341 -0.551 -0.981 -2.001 -0.237
C6 0.017 -3.974 -0.307 5.812 4.569 -0.788
O7 -0.946 -3.748 0.260 -3.485 -1.677 1.192
C8 0.110 -1.234 -0.358 -3.564 2.631 0.768
C9 0.342 0.020 -0.865 2.042 -1.937 0.582
C10 -0.366 1.248 -0.718 -3.911 0.151 0.055
C11 -1.807 1.334 -0.311 9.362 -18.185 0.095
C12 -2.434 2.308 -0.167 -14.221 11.555 4.977
C13 -2.103 3.608 -0.460 10.790 -8.883 -3.692
C14 -2.766 4.635 -0.532 -8.838 16.977 1.970
N15 -3.226 5.794 -0.335 2.263 -6.713 -1.557
C16 -0.786 3.619 -1.175 0.301 -2.561 2.686
C17 0.121 2.433 -1.159 -0.874 1.838 -0.733
H18 2.347 -2.060 3.016 -1.383 -0.942 -2.335
H19 1.173 -0.829 2.339 0.276 -4.305 -0.946
H20 0.773 -2.974 2.479 0.860 1.322 -0.806
H21 1.450 -2.657 -1.534 -0.211 1.119 0.414
H22 0.929 -4.461 -0.673 -1.389 -2.145 0.184
H23 -0.966 -1.298 0.346 3.339 -0.533 -2.079
H24 1.368 0.100 -1.295 -0.896 0.247 -0.047
H25 -2.260 0.134 0.127 1.190 3.886 -1.523
H26 -3.623 2.310 0.401 3.409 -0.459 -1.787
H27 -0.320 4.535 -1.313 0.457 1.696 -0.880
H28 1.143 2.336 -1.576 -0.671 1.117 0.178